**Computed geometry and vibrations (gas phase, Å, at the energy minimum)**

COc1nc([C@@H](C(F)F)[C@@H](O)N(C)C)sc1N, C9H15F2N3O2S:

32
COc1nc([C@@H](C(F)F)[C@@H](O)N(C)C)sc1N
N -0.590 4.564 -1.654
N 0.661 -2.676 0.210
H -1.314 4.704 -2.342
F 1.492 -0.392 -3.079
H 0.039 -4.521 -0.510
H -0.763 5.166 -0.862
C -0.613 2.742 0.037
O -0.961 -1.156 0.957
H -1.283 -3.550 0.170
C -0.487 3.233 -1.231
H -1.315 3.690 3.041
C -0.358 -3.512 -0.413
H -0.540 -1.060 -1.662
C 0.003 0.863 -0.936
C 0.293 -1.290 0.312
C 0.265 -0.614 -1.072
H 1.772 -1.961 -1.878
H 0.176 -3.248 2.205
C -1.059 2.906 2.337
H -0.110 2.449 2.612
H -1.077 -0.206 1.088
C 1.024 -3.218 1.513
N -0.345 1.418 0.200
S 0.044 1.962 -2.263
H -1.837 2.143 2.334
H -0.596 -3.153 -1.413
O -0.967 3.542 1.069
C 1.558 -0.899 -1.813
H 1.069 -0.798 0.904
F 2.602 -0.289 -1.196
H 1.813 -2.609 1.951
H 1.405 -4.229 1.382

Frequencies (harmonic, cm-1): 16, 39, 52, 67, 71, 90, 120, 150, 155, 172, 188, 201, 220, 230, 244, 248, 263, 298, 322, 329, 347, 364, 440, 478, 530, 539, 553, 586, 592, 606, 629, 682, 745, 770, 788, 825, 877, 939, 997, 1030, 1061, 1071, 1098, 1105, 1109, 1121, 1167, 1178, 1184, 1192, 1214, 1219, 1252, 1268, 1298, 1307, 1337, 1357, 1379, 1395, 1406, 1428, 1440, 1446, 1478, 1484, 1492, 1498, 1499, 1506, 1513, 1514, 1529, 1631, 1661, 3000, 3013, 3040, 3043, 3064, 3087, 3094, 3118, 3124, 3127, 3152, 3164, 3525, 3616, 3707
Zero-point energy: 159.4 kcal/mol
Entropy at 298.15 K (vibrations below 60 cm^-1 counted as 60): 583.8 J/(mol K)
Rotational constants (GHz): 0.628, 0.296, 0.225

CC(C)(C)c1cnc(S(C)(=O)=O)c(OC(=O)c2nc[nH]n2)c1, C13H16N4O4S:

38
CC(C)(C)c1cnc(S(C)(=O)=O)c(OC(=O)c2nc[nH]n2)c1
C 0.278 -2.458 -0.769
H 2.993 -2.801 2.808
N 1.297 0.847 1.720
C -1.602 2.892 0.339
H -1.119 0.693 -1.262
H -0.627 4.406 1.568
O 2.851 -2.163 0.031
H 0.643 -6.363 -3.016
H 2.040 -1.383 3.348
S 2.759 -1.241 1.125
C 2.196 -2.106 2.552
H -2.355 4.642 1.328
C 0.351 1.774 1.575
C -0.552 1.805 0.510
H -0.338 4.111 -0.942
C 1.394 -0.118 0.815
O 3.893 -0.449 1.482
C -2.992 2.249 0.270
H -1.792 3.404 2.448
H -1.363 2.980 -1.828
C -1.324 3.646 -0.966
H 1.283 -2.635 2.294
H -3.080 1.571 -0.577
H -3.751 3.024 0.158
N 0.993 -3.149 -3.020
N 1.072 -4.353 -3.604
C -0.452 0.768 -0.414
C -1.584 3.890 1.494
H 1.420 -4.432 -4.543
H -2.070 4.428 -1.109
H -3.206 1.687 1.179
C 0.511 -0.212 -0.260
N 0.298 -4.788 -1.614
O -0.143 -2.703 0.324
H 0.324 2.526 2.349
O 0.569 -1.207 -1.213
C 0.524 -3.463 -1.822
C 0.660 -5.319 -2.759

Frequencies (harmonic, cm-1): 29, 32, 37, 51, 64, 78, 109, 123, 143, 171, 197, 206, 216, 229, 234, 250, 277, 282, 298, 317, 334, 337, 350, 368, 407, 412, 439, 481, 502, 521, 528, 542, 586, 604, 619, 647, 671, 689, 708, 749, 790, 802, 835, 862, 874, 933, 949, 953, 956, 964, 965, 978, 988, 992, 1001, 1050, 1055, 1095, 1114, 1153, 1155, 1180, 1194, 1215, 1247, 1252, 1276, 1288, 1308, 1335, 1348, 1380, 1386, 1402, 1403, 1429, 1434, 1456, 1470, 1473, 1478, 1489, 1490, 1493, 1498, 1512, 1515, 1527, 1539, 1593, 1638, 1822, 3031, 3032, 3036, 3058, 3109, 3110, 3112, 3115, 3116, 3118, 3166, 3180, 3198, 3208, 3274, 3667
Zero-point energy: 184.3 kcal/mol
Entropy at 298.15 K (vibrations below 60 cm^-1 counted as 60): 625.9 J/(mol K)
Rotational constants (GHz): 0.403, 0.173, 0.135

COc1cc(S(N)(=O)=O)ccc1F, C7H8FNO3S:

21
COc1cc(S(N)(=O)=O)ccc1F
F -1.951 -2.798 0.733
C -0.975 -1.913 0.525
O 3.505 0.558 0.249
O -2.631 -0.266 0.573
H 2.377 -1.727 0.157
H 1.601 1.612 -2.285
O 1.787 2.375 0.225
C 0.327 -2.348 0.425
S 2.275 1.109 -0.210
H -2.474 1.668 1.312
H 0.534 -3.403 0.523
H 2.753 0.378 -2.271
C -0.308 0.365 0.217
C 1.010 -0.080 0.105
C 1.344 -1.419 0.213
H -4.051 1.148 0.676
C -2.979 1.109 0.524
H -2.731 1.540 -0.447
H -0.511 1.423 0.162
C -1.323 -0.558 0.432
N 2.419 1.226 -1.837

Frequencies (harmonic, cm-1): 34, 86, 100, 134, 179, 224, 234, 274, 283, 296, 330, 378, 415, 463, 467, 509, 520, 562, 571, 616, 630, 692, 734, 796, 840, 868, 887, 920, 962, 1074, 1086, 1115, 1140, 1183, 1204, 1218, 1253, 1291, 1308, 1351, 1426, 1440, 1487, 1508, 1516, 1554, 1593, 1635, 1655, 3030, 3103, 3172, 3211, 3224, 3228, 3538, 3656
Zero-point energy: 96.1 kcal/mol
Entropy at 298.15 K (vibrations below 60 cm^-1 counted as 60): 454.7 J/(mol K)
Rotational constants (GHz): 1.297, 0.456, 0.363